Calculated enthalpies of homolysis of NC(=O)c1cccc(NC(=O)CC(F)(F)F)c1 (isolated molecules, 298.15 K, ±0.03 eV)

bond,radicals formed,enthalpy of homolysis (eV)
C-F,NC(=O)c1cccc(NC(=O)C[C](F)F)c1 + [F] (fluorine atom),5.487
C-H,NC(=O)c1cc[c]c(NC(=O)CC(F)(F)F)c1 + [H] (hydrogen atom),4.923
C-H,NC(=O)c1c[c]cc(NC(=O)CC(F)(F)F)c1 + [H] (hydrogen atom),4.907
C-N,NC(=O)c1c[c]ccc1 + [NH]C(=O)CC(F)(F)F,4.869
C-H,NC(=O)c1[c]ccc(NC(=O)CC(F)(F)F)c1 + [H] (hydrogen atom),4.853
N-H,[NH]C(=O)c1cccc(NC(=O)CC(F)(F)F)c1 + [H] (hydrogen atom),4.816
C-H,NC(=O)c1[c]c(NC(=O)CC(F)(F)F)ccc1 + [H] (hydrogen atom),4.792
C-C,N[C]=O + O=C(CC(F)(F)F)Nc1c[c]ccc1,4.387
C-H,NC(=O)c1cccc(NC(=O)[CH]C(F)(F)F)c1 + [H] (hydrogen atom),4.333
C-N,[NH2] (amino radical) + O=[C]c1cccc(NC(=O)CC(F)(F)F)c1,4.292
N-H,NC(=O)c1cccc([N]C(=O)CC(F)(F)F)c1 + [H] (hydrogen atom),4.212
C-C,[CH2]C(=O)Nc1cccc(C(N)=O)c1 + F[C](F)F,4.079
C-C,NC(=O)c1cccc(N[C]=O)c1 + [CH2]C(F)(F)F,3.805
C-N,[NH]c1cccc(C(N)=O)c1 + O=[C]CC(F)(F)F,3.703